**Conformers (calculated, isolated molecules, atoms numbered as in the SMILES, hydrogens last, ±0.4 kJ/mol)**

**COC[C@H]1CC[C@@H]([SiH3])CC1**

conformer: shape | relative energy (kJ/mol)
- 1: C1-O2-C3-C4 -180°; O2-C3-C4-C5 62°; C3 on C4 equatorial; Si8 on C7 axial | 0.0
- 2: C1-O2-C3-C4 179°; O2-C3-C4-C5 -62°; C3 on C4 equatorial; Si8 on C7 axial | 1.3
- 3: C1-O2-C3-C4 72°; O2-C3-C4-C5 56°; C3 on C4 equatorial; Si8 on C7 axial | 4.5
- 4: C1-O2-C3-C4 -180°; O2-C3-C4-C5 -64°; C3 on C4 axial; Si8 on C7 equatorial | 5.6

**COC[C@H]1CC[C@H]([SiH3])CC1**

- 1: C1-O2-C3-C4 179°; O2-C3-C4-C5 175°; C3 on C4 equatorial; Si8 on C7 equatorial | 0.0
- 2: C1-O2-C3-C4 -180°; O2-C3-C4-C5 -62°; C3 on C4 equatorial; Si8 on C7 equatorial | 1.0
- 3: C1-O2-C3-C4 73°; O2-C3-C4-C5 56°; C3 on C4 equatorial; Si8 on C7 equatorial | 4.3

**COC[C@H]1CC[C@@H](c2ccc(Cl)cc2)CC1**

- 1: C1-O2-C3-C4 -179°; O2-C3-C4-C5 61°; C6-C7-C8-C9 62°; C3 on C4 axial; C8 on C7 equatorial | 0.0
- 2: C1-O2-C3-C4 179°; O2-C3-C4-C5 -64°; C6-C7-C8-C9 62°; C3 on C4 axial; C8 on C7 equatorial | 3.1
- 3: C1-O2-C3-C4 -68°; O2-C3-C4-C5 -176°; C6-C7-C8-C9 -117°; C3 on C4 axial; C8 on C7 equatorial | 4.3
- 4: C1-O2-C3-C4 -70°; O2-C3-C4-C5 102°; C6-C7-C8-C9 67°; C3 on C4 axial; C8 on C7 equatorial | 14.8
- 5: C1-O2-C3-C4 178°; O2-C3-C4-C5 172°; C6-C7-C8-C9 54° | 18.5

**COC[C@H]1CC[C@H](c2ccc(Cl)cc2)CC1**

- 1: C1-O2-C3-C4 179°; O2-C3-C4-C5 175°; C6-C7-C8-C9 117°; C3 on C4 equatorial; C8 on C7 equatorial | 0.0
- 2: C1-O2-C3-C4 179°; O2-C3-C4-C5 -61°; C6-C7-C8-C9 -60°; C3 on C4 equatorial; C8 on C7 equatorial | 1.0
- 3: C1-O2-C3-C4 72°; O2-C3-C4-C5 56°; C6-C7-C8-C9 118°; C3 on C4 equatorial; C8 on C7 equatorial | 4.4
- 4: C1-O2-C3-C4 -69°; O2-C3-C4-C5 100°; C6-C7-C8-C9 -59°; C3 on C4 equatorial; C8 on C7 equatorial | 16.2
- 5: C1-O2-C3-C4 -180°; O2-C3-C4-C5 60°; C6-C7-C8-C9 -179°; C3 on C4 axial; C8 on C7 axial | 17.7

**COC[C@H]1CC[C@@H](c2ccc(N)cc2)CC1**

- 1: C1-O2-C3-C4 -180°; O2-C3-C4-C5 62°; C6-C7-C8-C9 60°; C10-C11-N12-H30 -156°; C3 on C4 axial; C8 on C7 equatorial | 0.0
- 2: C1-O2-C3-C4 -179°; O2-C3-C4-C5 61°; C6-C7-C8-C9 93°; C10-C11-N12-H30 156°; C3 on C4 axial; C8 on C7 equatorial | 2.2
- 3: C1-O2-C3-C4 67°; O2-C3-C4-C5 52°; C6-C7-C8-C9 60°; C10-C11-N12-H30 -28°; C3 on C4 axial; C8 on C7 equatorial | 4.2
- 4: C1-O2-C3-C4 -179°; O2-C3-C4-C5 -63°; C6-C7-C8-C9 -117°; C10-C11-N12-H30 155°; C3 on C4 axial; C8 on C7 equatorial | 4.5

**COC[C@H]1CC[C@H](c2ccc(N)cc2)CC1**

- 1: C1-O2-C3-C4 180°; O2-C3-C4-C5 175°; C6-C7-C8-C9 117°; C10-C11-N12-H30 28°; C3 on C4 equatorial; C8 on C7 equatorial | 0.0
- 2: C1-O2-C3-C4 179°; O2-C3-C4-C5 -63°; C6-C7-C8-C9 120°; C10-C11-N12-H30 -28°; C3 on C4 equatorial; C8 on C7 equatorial | 1.4
- 3: C1-O2-C3-C4 -76°; O2-C3-C4-C5 -180°; C6-C7-C8-C9 -64°; C10-C11-N12-H30 -156°; C3 on C4 equatorial; C8 on C7 equatorial | 4.5